# Calculated electron affinities of radicals (gas phase, 298.15 K, from a machine-learned potential, ±2 kJ/mol)

radical: anion | electron affinity (kJ/mol)
C=CC[N]C=CC(C)C: C=CC[N-]C=CC(C)C | 126.1